# Bonds broken and formed (calculated, gas phase, 298.15 K, bond dissociation enthalpies in kcal/mol, from a machine-learned potential, ±0.5 kcal/mol)

CCC=CC(F)(F)F + chlorine, ClCl → chloromethane, CCl + FC(F)(F)C=CCCl
Broken: C-C in CCC=CC(F)(F)F 76.2, Cl-Cl in chlorine, ClCl 57.8
Formed: C-Cl in chloromethane, CCl 83.6, C-Cl in FC(F)(F)C=CCCl 69.1
ΔH = 134.0 - 152.7 = -18.7 kcal/mol